Deprotonation enthalpies (computed, isolated molecules, 298.15 K, machine-learned potential, ±1.8 kJ/mol)

**NC1CN=NN1**

| ion formed | atom | deprotonation enthalpy (kJ/mol) |
| --- | --- | --- |
| NC1CN=N[N-]1 | N | 1491.8 |
| [NH-]C1CN=NN1 | N | 1572.0 |

**NCN1CCN=N1**

| ion formed | atom | deprotonation enthalpy (kJ/mol) |
| --- | --- | --- |
| [NH-]CN1CCN=N1 | N | 1591.5 |

**NN1CCN=N1**

| ion formed | atom | deprotonation enthalpy (kJ/mol) |
| --- | --- | --- |
| [NH-]N1CCN=N1 | N | 1574.1 |